# Calculated electron affinities of radicals (gas phase, 298.15 K, machine-learned potential, ±0.5 kcal/mol)

radical	anion	electron affinity (kcal/mol)
Cc1cocc1C[NH]	Cc1cocc1C[NH-]	23.1
C=C(C)[N]C(=S)NC1CO1	C=C(C)[N-]C(=S)NC1CO1	62.5
C=C(C)NC(=S)[N]C1CO1	C=C(C)NC(=S)[N-]C1CO1	75.1
C=CO[C](C=O)C=CC(F)(F)F	C=CO[C-](C=O)C=CC(F)(F)F	60.1
[C]#Cc1ccc(CO)s1	[C-]#Cc1ccc(CO)s1	74.8
C#Cc1ccc(C[O])s1	C#Cc1ccc(C[O-])s1	57.7